Electron affinities of radicals (computed, isolated molecules, 298.15 K, from a machine-learned potential, ±0.5 kcal/mol)

radical,anion,electron affinity (kcal/mol)
[CH2]C(=O)C1COOO1,[CH2-]C(=O)C1COOO1,54.4
CP(C)C(=O)[C]1CO1,CP(C)C(=O)[C-]1CO1,43.9
CC[C](CN(C)C)C(=O)OC,CC[C-](CN(C)C)C(=O)OC,38.2
O=S(=O)([CH]Br)NCBr,O=S(=O)([CH-]Br)NCBr,62.9
C=C[C](C=O)B(O)O,C=C[C-](C=O)B(O)O,59.7
C=CC(C=O)B([O])O,C=CC(C=O)B([O-])O,79.6
O=C([CH]C(F)(F)F)Nc1cccc(F)c1,O=C([CH-]C(F)(F)F)Nc1cccc(F)c1,68.6
O=C(CC(F)(F)F)[N]c1cccc(F)c1,O=C(CC(F)(F)F)[N-]c1cccc(F)c1,75.3